Effects of one substituent (computed, isolated molecules, 298.15 K, machine-learned potential, ±0.5 kcal/mol)

**Bond dissociation enthalpy**

{"substituent": "phenyl", "molecule": "NC(CC=O)Cc1ccccc1", "product": "NC([CH]c1ccccc1)CC=O + [H]", "bond_dissociation_enthalpy_kcal_per_mol": 90.3}
{"substituent": "methylthio", "molecule": "CSCC(N)CC=O", "product": "CS[CH]C(N)CC=O + [H]", "bond_dissociation_enthalpy_kcal_per_mol": 94.8}
{"substituent": "methoxy", "molecule": "COCC(N)CC=O", "product": "CO[CH]C(N)CC=O + [H]", "bond_dissociation_enthalpy_kcal_per_mol": 96.3}
{"substituent": "methoxycarbonyl", "molecule": "COC(=O)CC(N)CC=O", "product": "COC(=O)[CH]C(N)CC=O + [H]", "bond_dissociation_enthalpy_kcal_per_mol": 96.4}
{"substituent": "tert-butyl", "molecule": "CC(C)(C)CC(N)CC=O", "product": "CC(C)(C)[CH]C(N)CC=O + [H]", "bond_dissociation_enthalpy_kcal_per_mol": 98.5}
{"substituent": "isopropyl", "molecule": "CC(C)CC(N)CC=O", "product": "CC(C)[CH]C(N)CC=O + [H]", "bond_dissociation_enthalpy_kcal_per_mol": 99.3}
{"substituent": "fluoro", "molecule": "NC(CF)CC=O", "product": "NC([CH]F)CC=O + [H]", "bond_dissociation_enthalpy_kcal_per_mol": 100.3}
{"substituent": "H", "molecule": "CC(N)CC=O", "product": "[CH2]C(N)CC=O + [H]", "bond_dissociation_enthalpy_kcal_per_mol": 102.3}

{"substituent": "methylsulfonyl", "molecule": "CS(=O)(=O)CC(N)CC(=O)O", "product": "CS(=O)(=O)C[C](N)CC(=O)O + [H]", "bond_dissociation_enthalpy_kcal_per_mol": 89.3}
{"substituent": "trifluoromethyl", "molecule": "NC(CC(=O)O)CC(F)(F)F", "product": "N[C](CC(=O)O)CC(F)(F)F + [H]", "bond_dissociation_enthalpy_kcal_per_mol": 91.1}
{"substituent": "cyclopropyl", "molecule": "NC(CC(=O)O)CC1CC1", "product": "N[C](CC(=O)O)CC1CC1 + [H]", "bond_dissociation_enthalpy_kcal_per_mol": 91.5}
{"substituent": "carbamoyl", "molecule": "NC(=O)CC(N)CC(=O)O", "product": "N[C](CC(N)=O)CC(=O)O + [H]", "bond_dissociation_enthalpy_kcal_per_mol": 91.6}
{"substituent": "ethyl", "molecule": "CCCC(N)CC(=O)O", "product": "CCC[C](N)CC(=O)O + [H]", "bond_dissociation_enthalpy_kcal_per_mol": 91.6}
{"substituent": "phenyl", "molecule": "NC(CC(=O)O)Cc1ccccc1", "product": "N[C](CC(=O)O)Cc1ccccc1 + [H]", "bond_dissociation_enthalpy_kcal_per_mol": 91.7}
{"substituent": "acetyl", "molecule": "CC(=O)CC(N)CC(=O)O", "product": "CC(=O)C[C](N)CC(=O)O + [H]", "bond_dissociation_enthalpy_kcal_per_mol": 92.3}
{"substituent": "hydroxymethyl", "molecule": "NC(CCO)CC(=O)O", "product": "N[C](CCO)CC(=O)O + [H]", "bond_dissociation_enthalpy_kcal_per_mol": 93.3}

**Proton affinity**

{"substituent": "nitro", "molecule": "CS(=O)(=O)c1cc([N+](=O)[O-])[nH]n1", "product": "CS(=O)(=O)c1cc([N+](=O)[O-])[nH][nH+]1", "proton_affinity_kcal_per_mol": 192.2}
{"substituent": "bromo", "molecule": "CS(=O)(=O)c1cc(Br)[nH]n1", "product": "CS(=O)(=O)c1cc(Br)[nH][nH+]1", "proton_affinity_kcal_per_mol": 203.9}
{"substituent": "methoxycarbonyl", "molecule": "COC(=O)c1cc(S(C)(=O)=O)n[nH]1", "product": "COC(=O)c1cc(S(C)(=O)=O)[nH+][nH]1", "proton_affinity_kcal_per_mol": 204.4}
{"substituent": "methylthio", "molecule": "CSc1cc(S(C)(=O)=O)n[nH]1", "product": "CSc1cc(S(C)(=O)=O)[nH+][nH]1", "proton_affinity_kcal_per_mol": 210.4}
{"substituent": "phenyl", "molecule": "CS(=O)(=O)c1cc(-c2ccccc2)[nH]n1", "product": "CS(=O)(=O)c1cc(-c2ccccc2)[nH][nH+]1", "proton_affinity_kcal_per_mol": 212.5}
{"substituent": "hydroxymethyl", "molecule": "CS(=O)(=O)c1cc(CO)[nH]n1", "product": "CS(=O)(=O)c1cc(CO)[nH][nH+]1", "proton_affinity_kcal_per_mol": 212.6}
{"substituent": "acetamido", "molecule": "CC(=O)Nc1cc(S(C)(=O)=O)n[nH]1", "product": "CC(=O)Nc1cc(S(C)(=O)=O)[nH+][nH]1", "proton_affinity_kcal_per_mol": 215.3}
{"substituent": "dimethylamino", "molecule": "CN(C)c1cc(S(C)(=O)=O)n[nH]1", "product": "CN(C)c1cc(S(C)(=O)=O)[nH+][nH]1", "proton_affinity_kcal_per_mol": 220.2}